# Bond lengths and angles (computed, isolated molecules, atoms numbered as in the SMILES, hydrogens last)

## CC(=O)n1c(CNS(=O)(=O)c2ccccc2)cnc1C#CB(O)O

bond	length (Å)
C1-C2	1.497
C2=O3	1.208
C2-N4	1.414
N4:C5	1.400
C5-C6	1.489
C6-N7	1.463
N7-S8	1.638
S8=O9	1.427
S8=O10	1.424
S8-C11	1.766
C11:C12	1.393
C12:C13	1.388
C13:C14	1.392
C14:C15	1.391
C15:C16	1.391
C5:C17	1.361
C17:N18	1.373
N18:C19	1.309
C19-C20	1.417
C20#C21	1.214
C21-B22	1.545
B22-O23	1.357
B22-O24	1.353
C19:N4	1.398
C16:C11	1.391

angle	value (degrees)
C1-C2-O3	122.2
C1-C2-N4	118.4
O3-C2-N4	119.3
C2-N4-C5	124.6
C2-N4-C19	129.8
C5-N4-C19	105.6
N4-C5-C6	126.5
N4-C5-C17	105.4
C6-C5-C17	128.0
C5-C6-N7	111.9
C6-N7-S8	117.3
N7-S8-O9	106.8
N7-S8-O10	105.7
N7-S8-C11	105.6

## CC(=O)n1cc(N(O)CCC[C@H]2CC[C@H](S(N)(=O)=O)C2)nn1

bond	length (Å)
C1-C2	1.495
C2=O3	1.200
C2-N4	1.424
N4:C5	1.365
C5:C6	1.366
C6-N7	1.404
N7-O8	1.425
N7-C9	1.473
C9-C10	1.523
C10-C11	1.531
C11-C12	1.516
C12-C13	1.529
C13-C14	1.548
C14-C15	1.546
C15-S16	1.791
S16-N17	1.637
S16=O18	1.429
S16=O19	1.441
C15-C20	1.525
C6:N21	1.369
N21:N22	1.296
N22:N4	1.350
C20-C12	1.525

angle	value (degrees)
C1-C2-O3	126.1
C1-C2-N4	115.3
O3-C2-N4	118.7
C2-N4-C5	127.1
C2-N4-N22	121.6
C5-N4-N22	111.3
N4-C5-C6	103.2
C5-C6-N7	130.8
C5-C6-N21	109.4
N7-C6-N21	119.6
C6-N7-O8	107.5
C6-N7-C9	111.8
O8-N7-C9	108.1
N7-C9-C10	114.7

## CC(=O)n1cc(O[C@H](C)CCO)nn1

bond	length (Å)
C1-C2	1.495
C2=O3	1.201
C2-N4	1.423
N4:C5	1.363
C5:C6	1.369
C6-O7	1.340
O7-C8	1.454
C8-C9	1.513
C8-C10	1.515
C10-C11	1.521
C11-O12	1.416
C6:N13	1.363
N13:N14	1.300
N14:N4	1.347

angle	value (degrees)
C1-C2-O3	126.2
C1-C2-N4	115.2
O3-C2-N4	118.6
C2-N4-C5	127.0
C2-N4-N14	121.5
C5-N4-N14	111.4
N4-C5-C6	103.0
C5-C6-O7	126.6
C5-C6-N13	109.6
O7-C6-N13	123.8
C6-O7-C8	116.4
O7-C8-C9	109.9
O7-C8-C10	106.4
C9-C8-C10	112.8

## CC(=O)n1cc2ccccc2n1

bond	length (Å)
C1-C2	1.495
C2=O3	1.203
C2-N4	1.421
N4:C5	1.360
C5:C6	1.382
C6:C7	1.421
C7:C8	1.365
C8:C9	1.432
C9:C10	1.365
C10:C11	1.420
C11:N12	1.336
N12:N4	1.355
C11:C6	1.431

angle	value (degrees)
C1-C2-O3	125.6
C1-C2-N4	115.3
O3-C2-N4	119.0
C2-N4-C5	124.9
C2-N4-N12	120.8
C5-N4-N12	114.2
N4-C5-C6	105.8
C5-C6-C7	135.1
C5-C6-C11	104.6
C7-C6-C11	120.3
C6-C7-C8	117.8
C7-C8-C9	121.7
C8-C9-C10	122.1
C9-C10-C11	117.4

## CC(=O)n1ccc(O[C@H]2CC[C@H]3COC[C@@H]32)c1

bond	length (Å)
C1-C2	1.505
C2=O3	1.209
C2-N4	1.394
N4:C5	1.384
C5:C6	1.361
C6:C7	1.432
C7-O8	1.351
O8-C9	1.423
C9-C10	1.551
C10-C11	1.551
C11-C12	1.519
C12-C13	1.509
C13-O14	1.440
O14-C15	1.441
C15-C16	1.511
C7:C17	1.367
C17:N4	1.393
C16-C9	1.520
C16-C12	1.521

angle	value (degrees)
C1-C2-O3	123.4
C1-C2-N4	116.0
O3-C2-N4	120.5
C2-N4-C5	127.7
C2-N4-C17	123.2
C5-N4-C17	109.2
N4-C5-C6	108.4
C5-C6-C7	106.9
C6-C7-O8	121.4
C6-C7-C17	108.6
O8-C7-C17	130.0
C7-O8-C9	115.7
O8-C9-C10	107.9
O8-C9-C16	114.5

## CC(=O)n1ccc2c1CCCC2

bond	length (Å)
C1-C2	1.507
C2=O3	1.209
C2-N4	1.396
N4:C5	1.394
C5:C6	1.359
C6:C7	1.434
C7:C8	1.365
C8-C9	1.493
C9-C10	1.531
C10-C11	1.526
C11-C12	1.528
C8:N4	1.400
C12-C7	1.496

angle	value (degrees)
C1-C2-O3	122.5
C1-C2-N4	116.0
O3-C2-N4	121.5
C2-N4-C5	125.5
C2-N4-C8	126.2
C5-N4-C8	108.3
N4-C5-C6	108.4
C5-C6-C7	107.6
C6-C7-C8	107.9
C6-C7-C12	129.2
C8-C7-C12	122.9
C7-C8-C9	125.8
C7-C8-N4	107.8
C9-C8-N4	126.4